Molecules in contact (computed, isolated molecules, best geometry found, against the relaxed molecules far apart, ±0.4 kJ/mol)

pair: energy gained on contact (kJ/mol) | closest contact
c1cocn1 with hydrogen sulfide, S: 16 | N···H 2.28 Å
N#CCC=S with acetaldehyde, CC=O: 28 | H···O 2.56 Å
C[S@@](=O)CCF with methanol, CO: 29 | O···H 1.86 Å